Reaction enthalpies from bond strengths, calculated (isolated molecules, 298.15 K, bond dissociation enthalpies in kcal/mol, ±0.4 kcal/mol)

CC(C)F + N (ammonia) → CN (methylamine) + CCF: ΔH 15.7 kcal/mol
  broken: C-C in CC(C)F 91.9, N-H in N (ammonia) 107.2
  formed: C-N in CN (methylamine) 84.2, C-H in CCF 99.2

CC(F)B(O)O + F (hydrogen fluoride) → FF (fluorine) + CCB(O)O: ΔH 111.3 kcal/mol
  broken: F-C in CC(F)B(O)O 106.9, F-H in F (hydrogen fluoride) 136.3
  formed: F-F in FF (fluorine) 38.3, C-H in CCB(O)O 93.6

CC(F)C(C)(C)C + O (water) → CC(C)(C)O (tert-butanol) + CCF: ΔH 11.0 kcal/mol
  broken: C-C in CC(F)C(C)(C)C 87.7, O-H in O (water) 118.6
  formed: C-O in CC(C)(C)O (tert-butanol) 96.1, C-H in CCF 99.2

CC(F)C(N)=O + ClCl (chlorine) → Cl (hydrogen chloride) + NC(=O)C(F)CCl: ΔH -25.8 kcal/mol
  broken: H-C in CC(F)C(N)=O 103.2, Cl-Cl in ClCl (chlorine) 57.8
  formed: H-Cl in Cl (hydrogen chloride) 103.0, C-Cl in NC(=O)C(F)CCl 83.8